Calculated conformers of Cc1nc(CO)co1 (gas phase, atoms numbered as in the SMILES, hydrogens last, ±0.004 eV)

| conformer | shape | relative energy (eV) |
| --- | --- | --- |
| 1 | N3-C4-C5-O6 54°; C4-C5-O6-H14 -47° | 0.000 |
| 2 | N3-C4-C5-O6 -180°; C4-C5-O6-H14 -180° | 0.053 |